## Geometry (computed, gas phase, Å, at the energy minimum)

20
C8H7N5
N 0.452 1.031 3.536
H 1.520 1.187 5.279
C -2.083 -0.021 -2.606
H 1.548 -0.615 0.098
H -0.895 0.816 1.272
N -0.136 -1.146 -3.445
N 2.153 -0.022 2.551
H -3.084 0.338 -2.796
H 1.432 -1.350 -2.134
C 0.547 -0.198 0.085
C 0.092 0.379 1.207
N 2.522 0.246 3.773
C -0.188 -0.323 -1.170
C -1.374 -0.678 -3.608
C 0.888 0.461 2.416
C -1.484 0.159 -1.372
N 1.498 0.866 4.327
H -2.016 0.667 -0.579
C 0.427 -0.963 -2.250
H -1.818 -0.834 -4.583
SMILES: C(=C\c1nn[nH]n1)/c1cccnc1

29
C11H8N8S2
C 2.971 -0.698 -3.140
C 3.103 1.027 -1.471
H -2.359 2.220 0.088
H 3.384 -1.205 -4.000
N -2.856 1.226 2.450
N -3.329 -1.796 1.326
N -2.678 -2.224 2.393
C 1.212 -0.483 -1.500
H 3.608 1.874 -1.028
N -2.573 -1.433 0.311
H -4.331 -1.704 1.316
C 1.888 0.610 -0.927
C 1.750 -1.108 -2.624
C -1.447 1.945 0.598
H 1.201 -1.924 -3.073
C -1.363 -1.672 0.809
N -2.825 0.859 3.688
H 4.597 0.698 -2.971
C 3.653 0.369 -2.563
S -1.268 0.951 4.239
C -1.601 1.566 1.988
H -0.325 2.115 -1.162
C -0.305 1.888 -0.104
N -0.610 1.479 2.863
N -1.412 -2.151 2.077
C -0.091 -1.388 0.153
N -0.046 -0.898 -1.019
H 0.791 -1.573 0.766
S 1.263 1.431 0.517
SMILES: C(=C/c1nnsn1)/Sc1ccccc1/N=C/c1nn[nH]n1

29
C11H8N8S2
C 0.896 -1.348 -1.167
S 1.744 3.777 3.225
C -0.397 -1.497 -1.686
C -0.701 -3.467 -0.324
H 0.670 0.028 1.016
H -2.167 -2.693 -1.693
C 1.311 1.903 1.865
N 0.337 1.869 2.841
C 1.377 -2.272 -0.237
N -1.885 2.417 -1.056
H 2.558 1.919 -0.504
C -1.446 0.451 -2.459
C -1.179 -2.575 -1.269
N -1.974 2.680 0.221
C 1.952 1.038 -0.331
C -1.670 1.081 -1.153
N 2.176 2.904 1.942
H 0.963 -4.023 0.924
H -1.773 1.053 -3.300
N -1.844 1.517 0.834
H 2.382 -2.148 0.145
C 1.297 0.887 0.830
N -1.644 0.488 0.037
C 0.582 -3.320 0.198
S 1.946 -0.027 -1.703
H -1.746 1.451 1.839
N 0.453 2.856 3.672
N -0.888 -0.663 -2.709
H -1.328 -4.285 0.001
SMILES: C(=N/c1ccccc1S/C=C/c1nnsn1)/c1nn[nH]n1

40
C15H22N2O
H 2.411 -0.652 -3.055
C 0.830 -0.533 3.045
C -2.685 2.778 1.076
H -2.239 -1.163 -2.624
C -0.629 -0.387 -1.325
H 1.473 0.566 0.166
H -2.369 3.209 2.010
C 1.829 -0.350 -2.182
N -3.563 3.436 0.242
H 1.970 0.730 -2.078
H 3.671 0.193 1.228
H 2.775 0.166 3.614
H 1.053 -1.561 3.362
H 0.061 -0.009 -3.327
C 2.122 0.205 2.741
H 2.265 -2.103 -0.980
H 3.155 -1.408 1.741
C -3.736 2.623 -0.767
H -4.363 2.802 -1.625
C 0.358 -0.630 -2.478
C 1.806 -0.460 0.357
C 2.405 -1.018 -0.934
H 0.267 -0.045 3.838
H -1.437 -1.569 0.307
C -2.020 -0.399 -1.885
H 3.484 -0.851 -0.924
N -3.008 1.471 -0.647
C -3.027 0.427 -1.593
H 1.889 1.254 2.548
H 0.241 -1.670 -2.800
C -0.496 -1.467 -0.236
H -3.973 0.341 -2.108
H -1.704 0.782 0.939
H -0.323 -2.425 -0.732
H 0.926 -2.228 1.174
O -0.032 -0.576 1.918
C -2.328 1.568 0.554
C 0.582 -1.244 0.818
C 2.799 -0.398 1.515
H -0.442 0.597 -0.891
SMILES: C(=C/n1ccnc1)/[C@@H]1CCC[C@@H]2CCCO[C@H]2C1

40
C15H22N2O
H -0.449 0.788 3.612
C 0.564 2.503 1.510
C -0.933 2.318 1.256
H 2.638 0.823 -0.639
O -1.028 -0.117 1.091
C -1.344 1.099 0.425
H 0.686 3.484 1.977
H 0.926 0.907 -2.205
N 1.356 -4.974 -3.605
H 1.743 -3.130 -4.595
H -0.862 2.084 -1.381
C 0.613 -0.982 -1.333
H -1.377 3.049 3.251
H 0.747 -6.181 -1.941
H 2.473 2.772 0.608
C 1.425 -3.672 -3.721
H -2.759 2.376 2.399
H -1.291 3.193 0.703
C -0.807 1.062 -0.999
C 0.699 -4.001 -1.676
C -1.477 0.885 3.262
H -1.514 -1.212 2.714
H -2.441 1.156 0.343
H 0.355 -3.770 -0.686
H 0.901 1.771 2.246
H 1.156 3.055 -0.505
C 1.494 2.399 0.304
H -2.846 -0.252 2.045
H 1.346 -1.096 -3.310
C -1.690 2.240 2.589
H 1.601 0.291 0.665
C 0.613 0.515 -1.232
C 1.009 -1.626 -2.428
H -2.124 0.788 4.136
C -1.776 -0.244 2.292
C 0.901 -5.187 -2.323
C 1.651 0.963 -0.195
H -1.488 0.469 -1.611
N 1.039 -3.022 -2.584
H 0.271 -1.523 -0.460
SMILES: C(=C\n1ccnc1)/[C@@H]1CCC[C@@H]2CCCO[C@@H]2C1

40
C14H18N6O2
C -2.480 -0.711 0.881
C -0.503 2.344 1.944
O -1.547 -0.252 -0.093
C 2.097 -0.206 -1.688
C 0.779 2.877 1.819
C 1.545 1.383 0.059
C -0.852 -3.075 -0.583
N -1.316 2.654 2.950
H -2.434 -0.002 1.707
H 0.279 -1.108 -3.048
H 0.003 -2.907 0.082
H -1.241 -2.106 1.924
H 0.877 -2.670 -2.433
C 3.325 1.624 -1.717
C 1.709 2.514 0.759
N 2.331 0.962 -1.002
H -3.000 -3.165 -0.349
H -2.777 -1.162 -1.447
H 2.543 3.178 0.571
H 3.720 2.572 -1.407
H -3.489 -0.664 0.456
C -2.104 -3.176 0.277
H 2.032 4.332 2.815
H 4.320 0.989 -3.560
O 1.190 -1.039 -1.193
C 1.085 3.808 2.801
N -0.930 3.526 3.873
C 0.363 -1.747 -2.171
H -2.967 -2.384 2.087
N 0.248 4.118 3.794
N 2.826 -0.333 -2.756
C 3.603 0.821 -2.777
C -1.726 -0.881 -1.356
H 0.739 0.692 0.267
H -0.685 -4.022 -1.098
H -2.078 -4.156 0.754
C -2.185 -2.114 1.374
N -0.900 -2.029 -1.612
H -0.907 1.654 1.214
H -1.495 -0.138 -2.118
SMILES: C(=C\n1ccnc1OCN1CCCCOC1)/c1cnnnc1